Computed positions (Å), relaxed molecules. Atoms in no particular order

atom x y z
H1 -1.46 0.50 -1.42
H2 -1.22 -2.75 0.88
C3 1.63 1.05 -2.73
Br4 4.21 1.31 -1.57
C5 -0.39 0.66 -1.46
C6 -0.53 -1.91 0.91
H7 -2.76 -1.53 2.21
H8 2.14 1.19 -3.67
N9 -1.27 -0.67 1.03
H10 -2.65 0.23 2.32
C11 0.25 0.85 -2.68
C12 0.33 0.66 -0.27
C13 -2.07 -0.69 2.24
H14 0.37 0.39 1.85
H15 0.05 -1.91 -0.01
H16 -0.32 0.85 -3.60
C17 -0.38 0.48 1.05
C18 2.34 1.05 -1.54
C19 1.71 0.86 -0.31
H20 -1.46 -0.79 3.15
H21 -0.98 1.36 1.26
H22 2.29 0.85 0.60
H23 0.17 -2.06 1.75

SMILES: CN(C)Cc1cccc(Br)c1

atom x y z
H1 0.51 4.39 -3.19
C2 0.03 -3.79 1.64
H3 -1.95 2.89 2.08
C4 0.64 -4.91 1.09
H5 1.10 3.39 -1.86
H6 -1.36 6.55 -0.90
C7 -0.57 4.65 -1.36
H8 -1.72 0.66 2.83
H9 0.55 -5.88 1.55
H10 2.10 -3.45 -1.60
C11 -0.80 5.95 -1.60
C12 1.37 -4.76 -0.07
H13 -1.63 4.68 0.53
H14 1.03 -1.46 -0.61
H15 -0.13 0.09 0.23
C16 -0.51 -1.39 1.67
C17 0.90 -2.42 -0.13
C18 1.51 -3.53 -0.70
H19 -0.44 6.43 -2.50
C20 -1.27 0.93 1.88
O21 1.88 -7.00 -0.09
H22 -0.39 2.96 -2.68
C23 0.15 -2.53 1.04
C24 -0.59 -0.14 1.18
O25 2.64 -5.77 -1.70
H26 -0.54 -3.89 2.55
C27 -1.41 2.20 1.45
H28 -0.33 2.09 -0.44
N29 2.01 -5.93 -0.67
C30 -0.89 2.75 0.22
C31 -1.07 4.04 -0.14
H32 -1.00 -1.60 2.62
C33 0.21 3.80 -2.33

SMILES: C=C(C)/C=C/C=C\C=C\c1ccc([N+](=O)[O-])cc1